Bond strengths (calculated, isolated molecules, 298.15 K, some bonds left out, machine-learned potential, ±2 kJ/mol)

Nc1ccc(CNC(=O)CC(F)F)cc1

bond  radicals formed                                    bond dissociation enthalpy (kJ/mol)
C-F   Nc1ccc(CNC(=O)C[CH]F)cc1 + [F] (fluorine atom)     508
C-H   Nc1[c]cc(CNC(=O)CC(F)F)cc1 + [H] (hydrogen atom)   474
C-H   Nc1c[c]c(CNC(=O)CC(F)F)cc1 + [H] (hydrogen atom)   470
N-H   Nc1ccc(C[N]C(=O)CC(F)F)cc1 + [H] (hydrogen atom)   454
C-N   [NH2] (amino radical) + O=C(CC(F)F)NCc1cc[c]cc1    437
C-H   Nc1ccc(CNC(=O)C[C](F)F)cc1 + [H] (hydrogen atom)   429
C-N   [NH]Cc1ccc(N)cc1 + O=[C]CC(F)F                     419
C-H   Nc1ccc(CNC(=O)[CH]C(F)F)cc1 + [H] (hydrogen atom)  412
C-C   Nc1cc[c]cc1 + [CH2]NC(=O)CC(F)F                    409
C-C   [CH2]C(=O)NCc1ccc(N)cc1 + F[CH]F                   385
N-H   [NH]c1ccc(CNC(=O)CC(F)F)cc1 + [H] (hydrogen atom)  381
C-C   Nc1ccc(CN[C]=O)cc1 + [CH2]C(F)F                    375
C-H   Nc1ccc([CH]NC(=O)CC(F)F)cc1 + [H] (hydrogen atom)  358
C-N   [CH2]c1ccc(N)cc1 + [NH]C(=O)CC(F)F                 354

CC(=O)OCNCF

bond  radicals formed                        bond dissociation enthalpy (kJ/mol)
C-F   [CH2]NCOC(C)=O + [F] (fluorine atom)   470
N-H   CC(=O)OC[N]CF + [H] (hydrogen atom)    437
C-O   C[C]=O (acetyl radical) + [O]CNCF      426
C-H   [CH2]C(=O)OCNCF + [H] (hydrogen atom)  420
C-H   CC(=O)OCN[CH]F + [H] (hydrogen atom)   416
C-H   CC(=O)O[CH]NCF + [H] (hydrogen atom)   414
C-N   CC(=O)OC[NH] + [CH2]F                  399
C-C   [CH3] (methyl radical) + O=[C]OCNCF    397
C-N   [CH2]OC(C)=O + [NH]CF                  379
C-O   CC([O])=O + [CH2]NCF                   369

C=CCOC(=O)CC

bond  radicals formed                           bond dissociation enthalpy (kJ/mol)
C-H   [CH]=CCOC(=O)CC + [H] (hydrogen atom)     466
C-H   C=[C]COC(=O)CC + [H] (hydrogen atom)      458
C-H   [CH2]CC(=O)OCC=C + [H] (hydrogen atom)    426
C-O   C=CC[O] + CC[C]=O                         418
C-C   [CH]=C (vinyl radical) + [CH2]OC(=O)CC    415
C-H   C=CCOC(=O)[CH]C + [H] (hydrogen atom)     392
C-C   C=CCO[C]=O + [CH2]C (ethyl radical)       390
C-C   [CH2]C(=O)OCC=C + [CH3] (methyl radical)  362
C-H   C=C[CH]OC(=O)CC + [H] (hydrogen atom)     347
C-O   [CH2]C=C (allyl radical) + CCC([O])=O     309

NCC1CCCC(C(N)=O)N1

bond  radicals formed                                bond dissociation enthalpy (kJ/mol)
N-H   [NH]C(=O)C1CCCC(CN)N1 + [H] (hydrogen atom)    472
C-H   NCC1CC[CH]C(C(N)=O)N1 + [H] (hydrogen atom)    419
C-N   NCC1CCCC([C]=O)N1 + [NH2] (amino radical)      417
N-H   [NH]CC1CCCC(C(N)=O)N1 + [H] (hydrogen atom)    416
C-H   NCC1[CH]CCC(C(N)=O)N1 + [H] (hydrogen atom)    416
C-H   NCC1C[CH]CC(C(N)=O)N1 + [H] (hydrogen atom)    414
N-H   NCC1CCCC(C(N)=O)[N]1 + [H] (hydrogen atom)     391
C-H   NC[C]1CCCC(C(N)=O)N1 + [H] (hydrogen atom)     388
C-H   N[CH]C1CCCC(C(N)=O)N1 + [H] (hydrogen atom)    383
C-N   [NH2] (amino radical) + [CH2]C1CCCC(C(N)=O)N1  362
C-C   NCC1CCC[CH]N1 + N[C]=O                         337
C-C   [CH2]N + NC(=O)C1CCC[CH]N1                     324

C#CC1CC(=O)N1

bond  radicals formed                         bond dissociation enthalpy (kJ/mol)
C-H   [C]#CC1CC(=O)N1 + [H] (hydrogen atom)   559
C-C   [C]#C + O=C1C[CH]N1                     510
N-H   C#CC1CC(=O)[N]1 + [H] (hydrogen atom)   460
C-H   C#CC1[CH]C(=O)N1 + [H] (hydrogen atom)  426
C-H   C#C[C]1CC(=O)N1 + [H] (hydrogen atom)   362

NCC(S)C(=O)O

bond  radicals formed                          bond dissociation enthalpy (kJ/mol)
C-O   NCC(S)[C]=O + [OH] (hydroxyl radical)    458
O-H   NCC(S)C([O])=O + [H] (hydrogen atom)     448
N-H   [NH]CC(S)C(=O)O + [H] (hydrogen atom)    423
C-H   N[CH]C(S)C(=O)O + [H] (hydrogen atom)    376
S-H   NCC([S])C(=O)O + [H] (hydrogen atom)     367
C-N   [NH2] (amino radical) + [CH2]C(S)C(=O)O  363
C-C   NC[CH]S + O=[C]O                         355
C-H   NC[C](S)C(=O)O + [H] (hydrogen atom)     354
C-S   NC[CH]C(=O)O + [SH] (sulfanyl radical)   287
C-C   [CH2]N + O=C(O)[CH]S                     286

COCC(O)(C#N)S(C)(=O)=O

bond  radicals formed                                    bond dissociation enthalpy (kJ/mol)
C-C   COC[C](O)S(C)(=O)=O + [C]#N                        443
C-H   [CH2]S(=O)(=O)C(O)(C#N)COC + [H] (hydrogen atom)   440
C-H   [CH2]OCC(O)(C#N)S(C)(=O)=O + [H] (hydrogen atom)   415
C-H   CO[CH]C(O)(C#N)S(C)(=O)=O + [H] (hydrogen atom)    398
C-O   COC[C](C#N)S(C)(=O)=O + [OH] (hydroxyl radical)    372
C-O   C[O] (methoxy radical) + [CH2]C(O)(C#N)S(C)(=O)=O  363
C-O   [CH3] (methyl radical) + CS(=O)(=O)C(O)(C#N)C[O]   356
C-C   [CH2]OC + CS(=O)(=O)[C](O)C#N                      318
C-S   COCC(O)(C#N)[S](=O)=O + [CH3] (methyl radical)     303
C-S   COC[C](O)C#N + C[S](=O)=O                          228

N#CCNC(=O)NCC(F)(F)F

bond  radicals formed                                bond dissociation enthalpy (kJ/mol)
C-F   N#CCNC(=O)NC[C](F)F + [F] (fluorine atom)      534
C-C   [C]#N + [CH2]NC(=O)NCC(F)(F)F                  463
N-H   N#CCNC(=O)[N]CC(F)(F)F + [H] (hydrogen atom)   436
N-H   N#CC[N]C(=O)NCC(F)(F)F + [H] (hydrogen atom)   433
C-N   N#CCN[C]=O + [NH]CC(F)(F)F                     404
C-H   N#CCNC(=O)N[CH]C(F)(F)F + [H] (hydrogen atom)  400
C-N   N#CC[NH] + O=[C]NCC(F)(F)F                     399
C-C   [CH2]NC(=O)NCC#N + F[C](F)F                    390
C-N   N#CCNC([NH])=O + [CH2]C(F)(F)F                 390
C-H   N#C[CH]NC(=O)NCC(F)(F)F + [H] (hydrogen atom)  356
C-N   [CH2]C#N + [NH]C(=O)NCC(F)(F)F                 339